# Computed vibrations (isolated molecules, harmonic)

## C[C@@]1(C(N)=O)CCC[C@@H](N)[C@@H]1[Si](C)(C)C, C11H24N2OSi

Vibrational wavenumbers, cm⁻¹: 43, 66, 89, 125, 134, 150, 160, 177, 183, 196, 206, 210, 220, 231, 240, 243, 269, 276, 284, 311, 354, 363, 380, 412, 434, 439, 520, 548, 579, 587, 630, 683, 688, 692, 704, 746, 769, 776, 783, 843, 859, 867, 874, 882, 887, 916, 946, 957, 1002, 1040, 1063, 1086, 1093, 1107, 1123, 1147, 1162, 1196, 1219, 1242, 1264, 1274, 1277, 1287, 1301, 1340, 1361, 1365, 1381, 1391, 1398, 1414, 1418, 1458, 1465, 1468, 1472, 1479, 1481, 1487, 1490, 1500, 1510, 1518, 1625, 1652, 1743, 2959, 2995, 3011, 3021, 3024, 3030, 3031, 3037, 3055, 3065, 3082, 3086, 3095, 3097, 3098, 3112, 3117, 3126, 3140, 3152, 3473, 3562, 3609, 3750
Zero-point energy: 902.9 kJ/mol
Entropy at 298.15 K (vibrations below 60 cm^-1 counted as 60): 566.1 J/(mol K)
Rotational constants (GHz): 0.671, 0.528, 0.400

## C[C@@]1(C(N)=O)CCC[C@@H](N)[C@H]1[Si](C)(C)C, C11H24N2OSi

Vibrational wavenumbers, cm⁻¹: 34, 77, 86, 125, 128, 163, 173, 181, 190, 201, 206, 220, 228, 230, 248, 250, 262, 292, 297, 308, 328, 360, 376, 410, 453, 472, 522, 544, 590, 635, 668, 675, 687, 696, 703, 740, 764, 772, 792, 816, 853, 861, 866, 868, 882, 908, 923, 969, 984, 1007, 1036, 1069, 1092, 1103, 1127, 1147, 1174, 1194, 1211, 1247, 1260, 1278, 1281, 1290, 1323, 1339, 1351, 1368, 1372, 1385, 1401, 1420, 1428, 1459, 1465, 1468, 1473, 1477, 1478, 1485, 1487, 1499, 1507, 1516, 1625, 1658, 1746, 2957, 3007, 3021, 3023, 3024, 3025, 3042, 3047, 3061, 3068, 3070, 3085, 3096, 3099, 3103, 3120, 3121, 3131, 3132, 3186, 3507, 3600, 3603, 3739
Zero-point energy: 903.9 kJ/mol
Entropy at 298.15 K (vibrations below 60 cm^-1 counted as 60): 562.1 J/(mol K)
Rotational constants (GHz): 0.630, 0.550, 0.390

## C[C@@]1(C(N)=O)CCC[C@H](N)[C@@H]1[Si](C)(C)C, C11H24N2OSi

Vibrational wavenumbers, cm⁻¹: 54, 89, 103, 140, 143, 165, 167, 178, 199, 212, 220, 237, 242, 243, 251, 265, 282, 294, 318, 320, 350, 360, 403, 412, 464, 501, 540, 562, 582, 638, 665, 681, 684, 689, 698, 746, 768, 781, 789, 839, 858, 861, 864, 872, 890, 898, 923, 972, 995, 1026, 1044, 1075, 1091, 1107, 1125, 1144, 1176, 1198, 1219, 1260, 1272, 1278, 1280, 1289, 1295, 1319, 1366, 1376, 1382, 1395, 1400, 1414, 1419, 1460, 1464, 1469, 1473, 1480, 1485, 1490, 1490, 1497, 1507, 1519, 1630, 1654, 1738, 2955, 2976, 3011, 3018, 3022, 3023, 3026, 3034, 3041, 3052, 3064, 3092, 3096, 3099, 3101, 3101, 3104, 3126, 3133, 3170, 3506, 3596, 3603, 3729
Zero-point energy: 905.5 kJ/mol
Entropy at 298.15 K (vibrations below 60 cm^-1 counted as 60): 551.2 J/(mol K)
Rotational constants (GHz): 0.741, 0.481, 0.419